Conformers (calculated, isolated molecules, atoms numbered as in the SMILES, hydrogens last, from a machine-learned potential, ±0.4 kJ/mol):

**F[C@@]12CCS[C@@H]1S[C@@H](/C=N\[C@@H]1CC[C@@H]3CCCC[C@@H]31)C[C@H]2Cl**

conformer  shape                                     relative energy (kJ/mol)
1          S7-C8-C9-N10 -152°; C9-N10-C11-C12 -111°  0.0
2          S7-C8-C9-N10 -133°; C9-N10-C11-C12 -146°  0.3
3          S7-C8-C9-N10 -132°; C9-N10-C11-C12 -142°  2.5

**F[C@@]12CCS[C@@H]1S[C@@H](/C=N\[C@H]1CC[C@@H]3CCCC[C@@H]31)C[C@@H]2Cl**

conformer  shape                                    relative energy (kJ/mol)
1          S7-C8-C9-N10 -84°; C9-N10-C11-C12 141°   0.0
2          S7-C8-C9-N10 -153°; C9-N10-C11-C12 115°  0.8
3          S7-C8-C9-N10 -115°; C9-N10-C11-C12 86°   9.6

**F[C@@]12CCS[C@@H]1S[C@H](/C=N/[C@@H]1CC[C@@H]3CCCC[C@@H]31)C[C@H]2Cl**

conformer  shape                                     relative energy (kJ/mol)
1          S7-C8-C9-N10 -117°; C9-N10-C11-C12 -116°  0.0
2          S7-C8-C9-N10 114°; C9-N10-C11-C12 -115°   5.4
3          S7-C8-C9-N10 100°; C9-N10-C11-C12 -127°   5.4
4          S7-C8-C9-N10 -111°; C9-N10-C11-C12 -118°  8.3
5          S7-C8-C9-N10 127°; C9-N10-C11-C12 -115°   13.4

**CC(C)(C)c1cccnc1O**

conformer  shape                                relative energy (kJ/mol)
1          C1-C2-C5-C6 119°; N9-C10-O11-H24 0°  0.0
2          C1-C2-C5-C6 180°; N9-C10-O11-H24 0°  14.2

**O/N=C/[C@@H]1CC[C@@H]1/C=N/c1ccccc1**

conformer  shape                                                                       relative energy (kJ/mol)
1          H16-O1-N2-C3 -179°; N2-C3-C4-C5 -135°; C6-C7-C8-N9 -3°; C8-N9-C10-C11 45°   0.0
2          H16-O1-N2-C3 -178°; N2-C3-C4-C5 -137°; C6-C7-C8-N9 0°; C8-N9-C10-C11 49°    0.3
3          H16-O1-N2-C3 -179°; N2-C3-C4-C5 -132°; C6-C7-C8-N9 -1°; C8-N9-C10-C11 136°  0.9
4          H16-O1-N2-C3 177°; N2-C3-C4-C5 0°; C6-C7-C8-N9 141°; C8-N9-C10-C11 -47°     1.2
5          H16-O1-N2-C3 180°; N2-C3-C4-C5 -2°; C6-C7-C8-N9 135°; C8-N9-C10-C11 -136°   3.5

**O/N=C/[C@@H]1CC[C@H]1/C=N/c1ccccc1**

conformer  shape                                                                       relative energy (kJ/mol)
1          H16-O1-N2-C3 179°; N2-C3-C4-C5 -2°; C6-C7-C8-N9 111°; C8-N9-C10-C11 136°    0.0
2          H16-O1-N2-C3 -179°; N2-C3-C4-C5 -132°; C6-C7-C8-N9 -3°; C8-N9-C10-C11 136°  0.2
3          H16-O1-N2-C3 180°; N2-C3-C4-C5 113°; C6-C7-C8-N9 3°; C8-N9-C10-C11 138°     0.3
4          H16-O1-N2-C3 -179°; N2-C3-C4-C5 106°; C6-C7-C8-N9 -2°; C8-N9-C10-C11 -136°  4.8